# Computed geometry and vibrations of C#CCC(=O)Nc1cccc(O)c1, C10H9NO2 (gas phase, Å, at the energy minimum)

Frequencies (harmonic, cm-1): 27, 62, 76, 94, 161, 230, 257, 298, 313, 328, 371, 444, 459, 512, 525, 536, 562, 617, 648, 654, 671, 686, 698, 785, 795, 877, 888, 945, 948, 980, 1000, 1002, 1015, 1105, 1175, 1199, 1208, 1234, 1272, 1307, 1316, 1349, 1374, 1456, 1492, 1538, 1591, 1659, 1667, 1751, 2176, 3070, 3113, 3178, 3199, 3218, 3225, 3458, 3590, 3838
Zero-point energy: 106.1 kcal/mol
Entropy at 298.15 K (vibrations below 60 cm^-1 counted as 60): 453.1 J/(mol K)
Rotational constants (GHz): 1.713, 0.439, 0.350

22
C10H9NO2
C 1.947 -2.077 0.309
O 3.158 -2.540 -0.107
H 1.932 -0.330 -0.957
H 3.511 -1.936 -0.765
C 0.164 -0.474 0.250
H -0.336 3.657 -1.216
H -0.496 -2.946 2.463
H 1.725 -3.727 1.650
C 1.276 -2.822 1.270
H -4.128 2.790 0.465
C 1.406 -0.904 -0.210
H -1.349 0.917 0.189
H -1.488 -0.872 1.567
C -0.004 1.572 -1.153
H -1.108 2.763 -2.504
N -0.454 0.698 -0.218
C -0.922 2.764 -1.431
C 0.038 -2.377 1.715
C -0.524 -1.212 1.215
C -3.213 2.781 -0.073
O 1.046 1.478 -1.761
C -2.181 2.795 -0.698